Reaction enthalpies from bond strengths, computed (gas phase, 298.15 K, bond dissociation enthalpies in kcal/mol, ±0.6 kcal/mol)

CN(C)C(NC(=O)c1ccccc1)C1CC1 + S -> O=C(NC(S)C1CC1)c1ccccc1 + CNC; broken C-N in CN(C)C(NC(=O)c1ccccc1)C1CC1 74.2, S-H in S 90.9; formed C-S in O=C(NC(S)C1CC1)c1ccccc1 68.4, N-H in CNC 93.8; ΔH 165.1 - 162.2 = 2.9 kcal/mol